# Deprotonation enthalpy by substituent (calculated, gas phase, 298.15 K, ±2 kJ/mol)

substituent: molecule, product, deprotonation enthalpy (kJ/mol)
- nitro: CC(CC1CC1)C[N+](=O)[O-], CC([CH-][N+](=O)[O-])CC1CC1, 1484
- formyl: CC(CC=O)CC1CC1, CC([CH-]C=O)CC1CC1, 1514
- acetyl: CC(=O)CC(C)CC1CC1, CC(=O)[CH-]C(C)CC1CC1, 1524
- methylsulfonyl: CC(CC1CC1)CS(C)(=O)=O, CC([CH-]S(C)(=O)=O)CC1CC1, 1534
- carboxy: CC(CC(=O)O)CC1CC1, CC([CH-]C(=O)O)CC1CC1, 1536
- methoxycarbonyl: COC(=O)CC(C)CC1CC1, COC(=O)[CH-]C(C)CC1CC1, 1548
- carbamoyl: CC(CC(N)=O)CC1CC1, CC([CH-]C(N)=O)CC1CC1, 1559
- cyano: CC(CC#N)CC1CC1, CC([CH-]C#N)CC1CC1, 1563